**Conformers (calculated, isolated molecules, atoms numbered as in the SMILES, hydrogens last, from a machine-learned potential, ±0.004 eV)**

CC(=O)[C@H](O)F

conformer,shape,energy above the lowest (eV)
1,C1-C2-C4-O5 -173°; C2-C4-O5-H11 -19°; hydrogen bond O5-H···O3 2.04 Å,0.000
2,C1-C2-C4-O5 62°; C2-C4-O5-H11 -57°,0.177

CC(=O)[C@H](O)[N+](=O)[O-]

conformer,shape,energy above the lowest (eV)
1,C1-C2-C4-O5 -168°; C2-C4-O5-H13 -22°; C2-C4-N6-O7 -87°; hydrogen bond O5-H···O3 2.04 Å,0.000
2,C1-C2-C4-O5 52°; C2-C4-O5-H13 -158°; C2-C4-N6-O7 -38°,0.133
3,C1-C2-C4-O5 -61°; C2-C4-O5-H13 -86°; C2-C4-N6-O7 97°; hydrogen bond O5-H···O7 2.07 Å,0.147

CC(=O)[C@H](O)c1ccc(C)cc1

conformer,shape,energy above the lowest (eV)
1,C1-C2-C4-O5 179°; C2-C4-O5-H17 4°; C2-C4-C6-C7 76°; hydrogen bond O5-H···O3 1.96 Å,0.000
2,C1-C2-C4-O5 -173°; C2-C4-O5-H17 -2°; C2-C4-C6-C7 73°; hydrogen bond O5-H···O3 1.96 Å,0.009
3,C1-C2-C4-O5 58°; C2-C4-O5-H17 71°; C2-C4-C6-C7 -67°,0.178

CC(=O)[C@H](O)c1ccccc1

conformer,shape,energy above the lowest (eV)
1,C1-C2-C4-O5 179°; C2-C4-O5-H16 5°; C2-C4-C6-C7 79°; hydrogen bond O5-H···O3 1.96 Å,0.000
2,C1-C2-C4-O5 31°; C2-C4-O5-H16 -178°; C2-C4-C6-C7 98°,0.135
3,C1-C2-C4-O5 54°; C2-C4-O5-H16 72°; C2-C4-C6-C7 -67°,0.176

CC(=O)CC(=O)[C@H](N)O

conformer,shape,energy above the lowest (eV)
1,C1-C2-C4-C5 -169°; C2-C4-C5-O6 -95°; C4-C5-C7-N8 -43°; C5-C7-N8-H16 175°; C5-C7-O9-H18 -5°; hydrogen bond O9-H···O6 2.01 Å,0.000
2,C1-C2-C4-C5 145°; C2-C4-C5-O6 140°; C4-C5-C7-N8 -41°; C5-C7-N8-H16 168°; C5-C7-O9-H18 -12°; hydrogen bond O9-H···O6 2.01 Å,0.023
3,C1-C2-C4-C5 -170°; C2-C4-C5-O6 105°; C4-C5-C7-N8 -56°; C5-C7-N8-H16 169°; C5-C7-O9-H18 -1°; hydrogen bond O9-H···O6 2.00 Å,0.031
4,C1-C2-C4-C5 173°; C2-C4-C5-O6 117°; C4-C5-C7-N8 -47°; C5-C7-N8-H16 169°; C5-C7-O9-H18 -8°; hydrogen bond O9-H···O6 2.00 Å,0.031
5,C1-C2-C4-C5 -77°; C2-C4-C5-O6 11°; C4-C5-C7-N8 -53°; C5-C7-N8-H16 170°; C5-C7-O9-H18 -3°; hydrogen bond O9-H···O6 1.99 Å,0.061

CC(=O)CC(=O)[C@H](O)C#N

conformer,shape,energy above the lowest (eV)
1,C1-C2-C4-C5 173°; C2-C4-C5-O6 -112°; C4-C5-C7-O8 177°; C5-C7-O8-H17 -1°; hydrogen bond O8-H···O6 1.99 Å,0.000
2,C1-C2-C4-C5 168°; C2-C4-C5-O6 -108°; C4-C5-C7-O8 179°; C5-C7-O8-H17 -1°; hydrogen bond O8-H···O6 1.99 Å,0.001
3,C1-C2-C4-C5 -175°; C2-C4-C5-O6 -121°; C4-C5-C7-O8 170°; C5-C7-O8-H17 6°; hydrogen bond O8-H···O6 1.99 Å,0.001
4,C1-C2-C4-C5 113°; C2-C4-C5-O6 -97°; C4-C5-C7-O8 -173°; C5-C7-O8-H17 -11°; hydrogen bond O8-H···O6 2.03 Å,0.023
5,C1-C2-C4-C5 -148°; C2-C4-C5-O6 93°; C4-C5-C7-O8 30°; C5-C7-O8-H17 45°; hydrogen bond O8-H···O3 1.89 Å,0.066